# Reaction thermochemistry (computed, isolated molecules, 298.15 K, from a machine-learned potential, ±3 kJ/mol)

reaction	type	reaction enthalpy (kJ/mol)
CC(C)(C)N=CC=CF + BrBr ⇌ CC(C)(C)N=CC(Br)C(F)Br	addition of bromine to the C=C bond	-98
CC(C)(C)N=CC=CF + Br ⇌ CC(C)(C)N=CCC(F)Br	addition of hydrogen bromide to the C=C bond	-59